Computed bonds broken and formed (isolated molecules, 298.15 K, bond dissociation enthalpies in kJ/mol, machine-learned potential, ±2 kJ/mol)

CC(C)CC(O)CC(C)C + ClCl -> Cl + CC(C)CC(O)C(Cl)C(C)C: ΔH -133 kJ/mol
  broken: H-C in CC(C)CC(O)CC(C)C 418, Cl-Cl in ClCl 242
  formed: H-Cl in Cl 431, C-Cl in CC(C)CC(O)C(Cl)C(C)C 362

CC(C)CC(O)CC=O + O -> CC(C)CC(O)O + CC=O: ΔH 21 kJ/mol
  broken: C-C in CC(C)CC(O)CC=O 342, O-H in O 496
  formed: C-O in CC(C)CC(O)O 418, C-H in CC=O 399

CC(C)CC(O)CS + BrBr -> CBr + CC(Br)CC(O)CS: ΔH -35 kJ/mol
  broken: C-C in CC(C)CC(O)CS 369, Br-Br in BrBr 192
  formed: C-Br in CBr 294, C-Br in CC(Br)CC(O)CS 302